Calculated binding of pairs of molecules (isolated molecules, best geometry found, against the relaxed molecules far apart, ±0.4 kJ/mol):

pair                                   binding energy (kJ/mol)  closest contact
CN(C)/C=C/F with hydrogen sulfide (S)  16.5                     N···H 2.16 Å